**Conformers of NC(=O)c1cc2c(Br)[nH]c(SCNC(=O)c3nnon3)c2nn1 (calculated, gas phase, atoms numbered as in the SMILES, hydrogens last, ±0.4 kJ/mol)**

conformer: shape | energy above the lowest (kJ/mol)
- 1: H24-N1-C2-O3 0°; N1-C2-C4-C5 179°; N9-C10-S11-C12 135°; C10-S11-C12-N13 83°; S11-C12-N13-C14 93°; hydrogen bond N13-H···N22 2.04 Å | 0.00
- 2: H24-N1-C2-O3 179°; N1-C2-C4-C5 -180°; N9-C10-S11-C12 135°; C10-S11-C12-N13 83°; S11-C12-N13-C14 89°; hydrogen bond N13-H···N22 2.04 Å | 0.46
- 3: H24-N1-C2-O3 -180°; N1-C2-C4-C5 -180°; N9-C10-S11-C12 -137°; C10-S11-C12-N13 -84°; S11-C12-N13-C14 -91°; hydrogen bond N13-H···N22 2.04 Å | 0.47
- 4: H24-N1-C2-O3 1°; N1-C2-C4-C5 -180°; N9-C10-S11-C12 66°; C10-S11-C12-N13 -116°; S11-C12-N13-C14 72°; hydrogen bond N9-H···O15 1.89 Å | 2.47